# Calculated reaction enthalpies from bond strengths (isolated molecules, 298.15 K, bond dissociation enthalpies in kcal/mol, ±0.5 kcal/mol)

FC(F)(F)c1ccc(Cl)cn1 + ammonia, N -> NCl + 2-trifluoromethylpyridine, FC(F)(F)c1ccccn1: ΔH 28.5 kcal/mol
  broken: Cl-C in FC(F)(F)c1ccc(Cl)cn1 96.5, N-H in ammonia, N 107.2
  formed: Cl-N in NCl 61.3, C-H in 2-trifluoromethylpyridine, FC(F)(F)c1ccccn1 113.9